Calculated acidities (isolated molecules, 298.15 K, ±1.9 kJ/mol):

**Cc1cscc1C(N)=O**

ion formed	atom	deprotonation enthalpy (kJ/mol)
Cc1cscc1C([NH-])=O	N	1480.5

**N#CCC(N)O**

ion formed	atom	deprotonation enthalpy (kJ/mol)
N#CCC(N)[O-]	O	1496.2
N#C[CH-]C(N)O	C	1523.9
N#CCC([NH-])O	N	1550.5